# Electron affinities of radicals (calculated, isolated molecules, 298.15 K, machine-learned potential, ±0.4 kcal/mol)

radical,anion,electron affinity (kcal/mol)
CCCSCC[NH],CCCSCC[NH-],23.3
CCCSCC[O],CCCSCC[O-],50.4